Bond dissociation enthalpies, computed (gas phase, 298.15 K, some bonds left out, machine-learned potential, ±1.8 kJ/mol)

CCC(C)OO

| bond | radicals formed | bond dissociation enthalpy (kJ/mol) |
| --- | --- | --- |
| C-H | [CH2]C(CC)OO + [H] (hydrogen atom) | 429 |
| C-H | [CH2]CC(C)OO + [H] (hydrogen atom) | 424 |
| C-H | C[CH]C(C)OO + [H] (hydrogen atom) | 415 |
| C-C | [CH3] (methyl radical) + [CH2]C(C)OO | 378 |
| O-H | CCC(C)O[O] + [H] (hydrogen atom) | 353 |
| C-O | C[CH]CC + [O]O | 298 |
| O-O | CCC(C)[O] + [OH] (hydroxyl radical) | 188 |

CC(=O)OCN=CCN

| bond | radicals formed | bond dissociation enthalpy (kJ/mol) |
| --- | --- | --- |
| N-H | CC(=O)OCN=CC[NH] + [H] (hydrogen atom) | 420 |
| C-H | [CH2]C(=O)OCN=CCN + [H] (hydrogen atom) | 412 |
| C-H | CC(=O)OCN=[C]CN + [H] (hydrogen atom) | 409 |
| C-O | C[C]=O (acetyl radical) + NCC=NC[O] | 407 |
| C-C | [CH3] (methyl radical) + NCC=NCO[C]=O | 396 |
| C-H | CC(=O)O[CH]N=CCN + [H] (hydrogen atom) | 357 |
| C-C | [CH]=NCOC(C)=O + [CH2]N | 355 |
| C-O | CC([O])=O + [CH2]N=CCN | 330 |
| C-N | [CH2]OC(C)=O + [N]=CCN | 319 |
| C-N | [CH2]C=NCOC(C)=O + [NH2] (amino radical) | 316 |
| C-H | CC(=O)OCN=C[CH]N + [H] (hydrogen atom) | 316 |

C[Si](C)(C)CC=S

| bond | radicals formed | bond dissociation enthalpy (kJ/mol) |
| --- | --- | --- |
| C-H | [CH2][Si](C)(C)CC=S + [H] (hydrogen atom) | 424 |
| C-Si | [CH3] (methyl radical) + C[Si](C)CC=S | 385 |
| C-H | C[Si](C)(C)C[C]=S + [H] (hydrogen atom) | 377 |
| C-C | [CH2][Si](C)(C)C + [CH]=S | 362 |
| C-H | C[Si](C)(C)[CH]C=S + [H] (hydrogen atom) | 349 |
| C-Si | C[Si](C)C + [CH2]C=S | 313 |